Bond strengths of CC(F)CCCl (calculated, gas phase, 298.15 K, from a machine-learned potential, ±0.4 kcal/mol)

bond  radicals formed       bond dissociation enthalpy (kcal/mol)
C-C   [CH3] + F[CH]CCCl     93.2
C-F   C[CH]CCCl + [F]       115.7
C-C   C[CH]F + [CH2]CCl     91.3
C-C   [CH2]C(C)F + [CH2]Cl  90.2
C-Cl  [CH2]CC(C)F + [Cl]    85.2
C-H   [CH2]C(F)CCCl + [H]   103.6
C-H   C[C](F)CCCl + [H]     99.0
C-H   CC(F)[CH]CCl + [H]    100.1
C-H   CC(F)C[CH]Cl + [H]    98.1